Computed tautomers (isolated molecules, 298.15 K, ±0.016 to 0.04 eV)

tautomer A	tautomer B	ΔH (A to B) (eV)	ΔG (A to B) (eV)
CC(C)(C)CNS(=O)(=O)c1cccc(S)c1	CC(C)(C)CNS(=O)(=O)C1=CC=CC(=S)C1	1.018	1.028
NCC(Nc1ccc2c(c1)NCC(C=O)C2)C(F)(F)F	NCC(Nc1ccc2c(c1)NCC(=CO)C2)C(F)(F)F	0.382	0.389
C=C(C(C)=O)C1CO1	C=C(O)C(=C)C1CO1	0.491	0.515
O=NCCc1ccc(F)cc1	ON=CCc1ccc(F)cc1	-0.666	-0.655